Bonds broken and formed, computed (isolated molecules, 298.15 K, bond dissociation enthalpies in kJ/mol, ±1.8 kJ/mol)

O=CCB(O)O + ammonia, N → hydroxylamine, NO + O=CCBO; broken O-B in O=CCB(O)O 647.5, N-H in ammonia, N 448.6; formed O-N in hydroxylamine, NO 265.9, B-H in O=CCBO 458.0; ΔH 1096.1 - 723.9 = 372.2 kJ/mol

O=CCBr + hydrogen sulfide, S → O=CC(S)Br + hydrogen, [H][H]; broken C-H in O=CCBr 379.4, S-H in hydrogen sulfide, S 380.5; formed C-S in O=CC(S)Br 267.4, H-H in hydrogen, [H][H] 435.4; ΔH 759.9 - 702.8 = 57.1 kJ/mol